**Proton affinities, computed (isolated molecules, 298.15 K, from a machine-learned potential, ±1.9 kJ/mol)**

**CC(=O)n1cncn1**

ion formed,atom,proton affinity (kJ/mol)
CC(=O)n1c[nH+]cn1,N,882.5
CC(=O)n1cnc[nH+]1,N,843.2
CC(=[OH+])n1cncn1,O,798.9

**CCc1ccc(C(C)=O)cn1**

ion formed,atom,proton affinity (kJ/mol)
CCc1ccc(C(C)=O)c[nH+]1,N,938.0
CCc1ccc(C(C)=[OH+])cn1,O,852.5

**[N-]=[N+]=NCC(=O)O**

ion formed,atom,proton affinity (kJ/mol)
[N-]=[N+]=NCC(O)=[OH+],O,793.1
[N-]=[N+]=NCC(=O)[OH2+],O,707.6

**O=C(O)C(=O)CCl**

ion formed,atom,proton affinity (kJ/mol)
O=C(CCl)C(O)=[OH+],O,755.0
O=C(O)C(=[OH+])CCl,O,742.7
O=C([OH2+])C(=O)CCl,O,678.2

**COC(CN)=NCN(C)C**

ion formed,atom,proton affinity (kJ/mol)
COC(CN)=NC[NH+](C)C,N,1010.8
COC(CN)=[NH+]CN(C)C,N,992.5